Calculated proton affinities (gas phase, 298.15 K, ±0.5 kcal/mol):

CSC(C)CCC(=O)O:

ion formed: atom | proton affinity (kcal/mol)
- C[SH+]C(C)CCC(=O)O: S | 210.7
- CSC(C)CCC(O)=[OH+]: O | 209.8

C=CCCCS(C)(=O)=O:

- C=CCCCS(C)(=O)=[OH+]: O | 202.7

O=C(OCO)C(O)O:

- OCOC(=[OH+])C(O)O: O | 195.4
- O=C(OCO)C(O)[OH2+]: O | 186.4
- O=C([OH+]CO)C(O)O: O | 177.9

OCC1CN1Cl:

- OCC1C[NH+]1Cl: N | 209.3

CC1C=N1:

- CC1C=[NH+]1: N | 197.7

C=Cc1cc(C#N)no1:

- C=Cc1cc(C#N)[nH+]o1: N | 193.8
- C=Cc1cc(C#[NH+])no1: N | 184.1